# Bond lengths and angles (computed, gas phase, atoms numbered as in the SMILES, hydrogens last)

## N#C[C@H](CC=O)COc1ccccc1

bond	length (Å)
N1#C2	1.156
C2-C3	1.467
C3-C4	1.528
C4-C5	1.503
C5=O6	1.207
C3-C7	1.525
C7-O8	1.413
O8-C9	1.366
C9:C10	1.395
C10:C11	1.385
C11:C12	1.394
C12:C13	1.386
C13:C14	1.395
C14:C9	1.390

angle	value (degrees)
N1-C2-C3	179.0
C2-C3-C4	109.9
C2-C3-C7	110.5
C4-C3-C7	112.5
C3-C4-C5	112.8
C4-C5-O6	124.1
C3-C7-O8	107.3
C7-O8-C9	117.2
O8-C9-C10	115.6
O8-C9-C14	124.1
C10-C9-C14	120.4
C9-C10-C11	119.8
C10-C11-C12	120.5
C11-C12-C13	119.3

## N#C[C@H](CC=O)Cc1ccc([N+](=O)[O-])cc1

bond	length (Å)
N1#C2	1.157
C2-C3	1.467
C3-C4	1.529
C4-C5	1.503
C5=O6	1.207
C3-C7	1.547
C7-C8	1.504
C8:C9	1.397
C9:C10	1.388
C10:C11	1.386
C11-N12	1.469
N12=O13	1.222
N12-O14	1.222
C11:C15	1.385
C15:C16	1.389
C16:C8	1.396

angle	value (degrees)
N1-C2-C3	178.7
C2-C3-C4	109.0
C2-C3-C7	110.3
C4-C3-C7	114.0
C3-C4-C5	113.5
C4-C5-O6	124.3
C3-C7-C8	113.5
C7-C8-C9	121.1
C7-C8-C16	119.9
C9-C8-C16	119.0
C8-C9-C10	120.8
C9-C10-C11	118.6
C10-C11-N12	118.9
C10-C11-C15	122.3